## Computed bond dissociation enthalpies (isolated molecules, 298.15 K, some bonds left out, machine-learned potential, ±0.5 kcal/mol)

### COC(=S)Cc1ccc(OC)cc1

| bond | radicals formed | bond dissociation enthalpy (kcal/mol) |
| --- | --- | --- |
| C-O | [CH3] + COc1ccc(CC([O])=S)cc1 | 61.1 |
| C-O | COC(=S)Cc1ccc([O])cc1 + [CH3] | 64.4 |
| C-C | CO[C]=S + [CH2]c1ccc(OC)cc1 | 77.3 |
| C-H | COC(=S)[CH]c1ccc(OC)cc1 + [H] | 80.4 |
| C-C | [CH2]C(=S)OC + COc1cc[c]cc1 | 93.1 |
| C-O | C[O] + COc1ccc(C[C]=S)cc1 | 96.5 |
| C-H | [CH2]Oc1ccc(CC(=S)OC)cc1 + [H] | 97.6 |
| C-H | [CH2]OC(=S)Cc1ccc(OC)cc1 + [H] | 99.4 |
| C-O | COC(=S)Cc1cc[c]cc1 + C[O] | 101.9 |
| C-H | COC(=S)Cc1c[c]c(OC)cc1 + [H] | 112.5 |
| C-H | COC(=S)Cc1[c]cc(OC)cc1 + [H] | 112.7 |

### COC(=S)Cc1ccccc1

| bond | radicals formed | bond dissociation enthalpy (kcal/mol) |
| --- | --- | --- |
| C-O | [CH3] + [O]C(=S)Cc1ccccc1 | 61.7 |
| C-C | CO[C]=S + [CH2]c1ccccc1 | 77.6 |
| C-H | COC(=S)[CH]c1ccccc1 + [H] | 81.7 |
| C-C | [CH2]C(=S)OC + [c]1ccccc1 | 92.1 |
| C-O | C[O] + S=[C]Cc1ccccc1 | 96.6 |
| C-H | [CH2]OC(=S)Cc1ccccc1 + [H] | 99.5 |
| C-H | COC(=S)Cc1c[c]ccc1 + [H] | 112.6 |
| C-H | COC(=S)Cc1cc[c]cc1 + [H] | 112.9 |
| C-H | COC(=S)Cc1[c]cccc1 + [H] | 113.0 |

### COC(=S)Cc1ccncc1

| bond | radicals formed | bond dissociation enthalpy (kcal/mol) |
| --- | --- | --- |
| C-O | [CH3] + [O]C(=S)Cc1ccncc1 | 63.6 |
| C-C | CO[C]=S + [CH2]c1ccncc1 | 78.1 |
| C-H | COC(=S)[CH]c1ccncc1 + [H] | 83.0 |
| C-C | [CH2]C(=S)OC + [c]1ccncc1 | 91.6 |
| C-O | C[O] + S=[C]Cc1ccncc1 | 96.9 |
| C-H | [CH2]OC(=S)Cc1ccncc1 + [H] | 99.6 |
| C-H | COC(=S)Cc1c[c]ncc1 + [H] | 107.3 |
| C-H | COC(=S)Cc1[c]cncc1 + [H] | 113.5 |

### COCC(=S)C(=O)O

| bond | radicals formed | bond dissociation enthalpy (kcal/mol) |
| --- | --- | --- |
| C-O | C[O] + [CH2]C(=S)C(=O)O | 64.1 |
| C-H | CO[CH]C(=S)C(=O)O + [H] | 69.7 |
| C-C | [CH2]OC + O=C(O)[C]=S | 79.3 |
| C-C | COC[C]=S + O=[C]O | 81.5 |
| C-O | [CH3] + [O]CC(=S)C(=O)O | 84.6 |
| C-O | COCC(=S)[C]=O + [OH] | 88.8 |
| C-H | [CH2]OCC(=S)C(=O)O + [H] | 98.5 |